Calculated conformers (isolated molecules, atoms numbered as in the SMILES, hydrogens last, machine-learned potential, ±0.1 kcal/mol)

**NC(=O)Nc1nc(F)no1**

conformer	shape	ΔE (kcal/mol)
1	H11-N1-C2-O3 -179°; N1-C2-N4-C5 -1°; C2-N4-C5-N6 0°; hydrogen bond N1-H···N6 2.03 Å	0.00
2	H11-N1-C2-O3 0°; N1-C2-N4-C5 1°; C2-N4-C5-N6 178°	3.10
3	H11-N1-C2-O3 11°; N1-C2-N4-C5 -180°; C2-N4-C5-N6 165°	7.44

**NC(=O)Nc1nccnn1**

conformer	shape	ΔE (kcal/mol)
1	H11-N1-C2-O3 179°; N1-C2-N4-C5 1°; C2-N4-C5-N6 -180°; hydrogen bond N1-H···N10 1.97 Å	0.00
2	H11-N1-C2-O3 -177°; N1-C2-N4-C5 -2°; C2-N4-C5-N6 -1°; hydrogen bond N1-H···N6 2.00 Å	1.13

**NC(=O)Nc1nnno1**

conformer	shape	ΔE (kcal/mol)
1	H10-N1-C2-O3 180°; N1-C2-N4-C5 1°; C2-N4-C5-N6 0°; hydrogen bond N1-H···N6 2.01 Å	0.00
2	H10-N1-C2-O3 2°; N1-C2-N4-C5 0°; C2-N4-C5-N6 -179°	3.25
3	H10-N1-C2-O3 -11°; N1-C2-N4-C5 -180°; C2-N4-C5-N6 -171°	6.85

**NC(=O)Nc1oncc1F**

conformer	shape	ΔE (kcal/mol)
1	H11-N1-C2-O3 175°; N1-C2-N4-C5 0°; C2-N4-C5-O6 4°	0.00
2	H11-N1-C2-O3 155°; N1-C2-N4-C5 -19°; C2-N4-C5-O6 -130°	0.83
3	H11-N1-C2-O3 -12°; N1-C2-N4-C5 174°; C2-N4-C5-O6 -128°	2.23
4	H11-N1-C2-O3 -154°; N1-C2-N4-C5 -178°; C2-N4-C5-O6 129°	2.81

**NC(=O)OB(O)[C@]1(F)[C@H]2C[C@@](Br)(C(=O)O)CC[C@@H]2[C@H]1Cl**

conformer	shape	ΔE (kcal/mol)
1	H21-N1-C2-O3 176°; N1-C2-O4-B5 179°; C2-O4-B5-O6 1°; O4-B5-O6-H23 0°; O4-B5-C7-F8 -1°; C7 on C9 equatorial; Br12 on C11 axial; C13 on C11 equatorial; C19 on C18 equatorial; hydrogen bond O6-H···O3 1.84 Å	0.00
2	H21-N1-C2-O3 1°; N1-C2-O4-B5 180°; C2-O4-B5-O6 0°; O4-B5-O6-H23 0°; O4-B5-C7-F8 -176°; C7 on C9 equatorial; Br12 on C11 axial; C13 on C11 equatorial; C19 on C18 equatorial; hydrogen bond O6-H···O3 1.86 Å	1.45
3	H21-N1-C2-O3 -13°; N1-C2-O4-B5 160°; C2-O4-B5-O6 133°; O4-B5-O6-H23 176°; O4-B5-C7-F8 164°; C7 on C9 equatorial; Br12 on C11 axial; C13 on C11 equatorial; C19 on C18 equatorial	5.00
4	H21-N1-C2-O3 -3°; N1-C2-O4-B5 -5°; C2-O4-B5-O6 -1°; O4-B5-O6-H23 179°; O4-B5-C7-F8 178°; C7 on C9 equatorial; Br12 on C11 axial; C13 on C11 equatorial; C19 on C18 equatorial; hydrogen bond N1-H···O6 1.98 Å	7.34
5	H21-N1-C2-O3 15°; N1-C2-O4-B5 -67°; C2-O4-B5-O6 6°; O4-B5-O6-H23 4°; O4-B5-C7-F8 5°; C7 on C9 equatorial; Br12 on C11 axial; C13 on C11 equatorial; C19 on C18 equatorial	10.21

**NC(=O)OB(O)[C@H]1C[C@H]1N**

conformer	shape	ΔE (kcal/mol)
1	H11-N1-C2-O3 167°; N1-C2-O4-B5 -157°; C2-O4-B5-O6 -167°; O4-B5-O6-H13 177°; O4-B5-C7-C8 121°; hydrogen bond O6-H···N10 1.88 Å	0.00
2	H11-N1-C2-O3 8°; N1-C2-O4-B5 177°; C2-O4-B5-O6 5°; O4-B5-O6-H13 -1°; O4-B5-C7-C8 12°; hydrogen bond O6-H···O3 1.83 Å	0.41
3	H11-N1-C2-O3 -1°; N1-C2-O4-B5 178°; C2-O4-B5-O6 -1°; O4-B5-O6-H13 3°; O4-B5-C7-C8 -164°; hydrogen bond O6-H···O3 1.84 Å	1.18
4	H11-N1-C2-O3 13°; N1-C2-O4-B5 -149°; C2-O4-B5-O6 -163°; O4-B5-O6-H13 -177°; O4-B5-C7-C8 -161°; hydrogen bond N10-H···O3 2.30 Å	4.08